# Calculated conformers (isolated molecules, atoms numbered as in the SMILES, hydrogens last, ±0.004 eV)

## FC(F)(F)C/N=C\S

conformer: shape | ΔE (eV)
1: F1-C2-C5-N6 61°; C2-C5-N6-C7 180°; N6-C7-S8-H12 179° | 0.000
2: F1-C2-C5-N6 61°; C2-C5-N6-C7 -180°; N6-C7-S8-H12 1° | 0.042
3: F1-C2-C5-N6 -58°; C2-C5-N6-C7 -97°; N6-C7-S8-H12 15° | 0.095

## FC(F)(F)C/N=C/c1ccncc1

1: F1-C2-C5-N6 -60°; C2-C5-N6-C7 -122°; N6-C7-C8-C9 179° | 0.000
2: F1-C2-C5-N6 60°; C2-C5-N6-C7 179°; N6-C7-C8-C9 -179° | 0.056

## FC(F)(F)C/N=C\c1ccncc1

1: F1-C2-C5-N6 179°; C2-C5-N6-C7 -149°; N6-C7-C8-C9 -42° | 0.000
2: F1-C2-C5-N6 -180°; C2-C5-N6-C7 -119°; N6-C7-C8-C9 55° | 0.006
3: F1-C2-C5-N6 60°; C2-C5-N6-C7 122°; N6-C7-C8-C9 -100° | 0.041

## FC(F)(F)O/C=N/COC(F)(F)F

1: F1-C2-O5-C6 180°; C2-O5-C6-N7 0°; C6-N7-C8-O9 -2°; N7-C8-O9-C10 103°; C8-O9-C10-F11 -175° | 0.000
2: F1-C2-O5-C6 -180°; C2-O5-C6-N7 0°; C6-N7-C8-O9 0°; N7-C8-O9-C10 169°; C8-O9-C10-F11 176° | 0.011
3: F1-C2-O5-C6 60°; C2-O5-C6-N7 179°; C6-N7-C8-O9 -1°; N7-C8-O9-C10 170°; C8-O9-C10-F11 -63° | 0.030
4: F1-C2-O5-C6 -62°; C2-O5-C6-N7 1°; C6-N7-C8-O9 -124°; N7-C8-O9-C10 94°; C8-O9-C10-F11 -53° | 0.107
5: F1-C2-O5-C6 -60°; C2-O5-C6-N7 -180°; C6-N7-C8-O9 -124°; N7-C8-O9-C10 95°; C8-O9-C10-F11 66° | 0.137

## FC(F)(F)OC/N=C/C1CCC1

1: F1-C2-O5-C6 66°; C2-O5-C6-N7 103°; O5-C6-N7-C8 -2°; N7-C8-C9-C10 -130° | 0.000
2: F1-C2-O5-C6 174°; C2-O5-C6-N7 -101°; O5-C6-N7-C8 -1°; N7-C8-C9-C10 -6° | 0.003
3: F1-C2-O5-C6 -174°; C2-O5-C6-N7 101°; O5-C6-N7-C8 0°; N7-C8-C9-C10 -102° | 0.022
4: F1-C2-O5-C6 180°; C2-O5-C6-N7 180°; O5-C6-N7-C8 -1°; N7-C8-C9-C10 -3° | 0.022
5: F1-C2-O5-C6 64°; C2-O5-C6-N7 88°; O5-C6-N7-C8 -131°; N7-C8-C9-C10 -127° | 0.098

## FC(F)(F)OC/N=C\[C@H]1CO1

1: F1-C2-O5-C6 65°; C2-O5-C6-N7 91°; O5-C6-N7-C8 179°; N7-C8-C9-C10 135° | 0.000
2: F1-C2-O5-C6 54°; C2-O5-C6-N7 -91°; O5-C6-N7-C8 176°; N7-C8-C9-C10 133° | 0.003
3: F1-C2-O5-C6 66°; C2-O5-C6-N7 92°; O5-C6-N7-C8 -168°; N7-C8-C9-C10 -87° | 0.018
4: F1-C2-O5-C6 177°; C2-O5-C6-N7 -92°; O5-C6-N7-C8 -172°; N7-C8-C9-C10 -74° | 0.019